Computed tautomers (gas phase, 298.15 K, ±0.03 eV)

| tautomer A | tautomer B | ΔH (A to B) (eV) | ΔG (A to B) (eV) |
| --- | --- | --- | --- |
| CC(=O)c1cccc(NC(=O)CS(C)(=O)=O)c1 | C=C(O)c1cccc(NC(O)=CS(C)(=O)=O)c1 | 1.159 | 1.192 |
| CC(=O)c1cccc(NC(=O)CS(C)(=O)=O)c1 | C=C(O)c1cccc(N=C(O)CS(C)(=O)=O)c1 | 1.055 | 1.098 |
| CC(=O)c1cccc(NC(=O)CS(C)(=O)=O)c1 | C=C(O)c1cccc(NC(=O)CS(C)(=O)=O)c1 | 0.533 | 0.548 |
| CC(=O)c1cccc(NC(=O)CS(C)(=O)=O)c1 | CC(=O)c1cccc(NC(O)=CS(C)(=O)=O)c1 | 0.645 | 0.658 |